Relaxed molecules, computed positions (Å). Atoms in the order of the SMILES, hydrogens last

C[S@](=O)C(=O)/C=C/[C@H](O)[S@@](C)=O

22
C[S@](=O)C(=O)/C=C/[C@H](O)[S@@](C)=O
C -0.451 3.353 -1.545
S -1.491 2.033 -0.895
O -1.202 1.915 0.558
C -0.634 0.711 -1.906
O -0.846 0.778 -3.090
C 0.112 -0.355 -1.237
C 0.726 -0.178 -0.060
C 1.454 -1.260 0.634
O 1.377 -2.474 -0.025
S 0.746 -1.536 2.349
C -0.990 -1.546 1.907
O 1.136 -2.962 2.565
H 0.563 3.215 -1.178
H -0.864 4.287 -1.172
H -0.494 3.319 -2.631
H 0.180 -1.295 -1.770
H 0.673 0.774 0.453
H 2.487 -0.966 0.851
H 1.477 -3.152 0.672
H -1.510 -1.947 2.773
H -1.133 -2.190 1.042
H -1.313 -0.526 1.704

Angles: C1–S2–O3 107°, C1–S2–C4 93°, O3–S2–C4 113°, S2–C4–O5 114°, S2–C4–C6 120°, O5–C4–C6 125°, C4–C6–C7 123°, C6–C7–C8 123°, C7–C8–O9 113°, C7–C8–S10 111°, O9–C8–S10 107°, C8–S10–C11 98°, C8–S10–O12 100°, C11–S10–O12 106°

C=CC/C(=C\c1ccc(C(F)(F)F)cc1)C1CC1

33
C=CC/C(=C\c1ccc(C(F)(F)F)cc1)C1CC1
C 2.245 -1.532 1.931
C 1.944 -2.104 0.766
C 1.456 -1.384 -0.462
C 1.553 0.116 -0.391
C 0.510 0.931 -0.165
C -0.891 0.545 0.068
C -1.256 -0.529 0.885
C -2.594 -0.847 1.085
C -3.585 -0.094 0.471
C -5.033 -0.397 0.707
F -5.574 0.435 1.610
F -5.223 -1.640 1.162
F -5.757 -0.267 -0.412
C -3.242 0.990 -0.333
C -1.906 1.307 -0.522
C 2.920 0.636 -0.661
C 3.203 2.059 -1.032
C 3.303 0.986 -2.081
H 2.583 -2.123 2.769
H 2.161 -0.462 2.073
H 2.039 -3.180 0.667
H 2.056 -1.720 -1.314
H 0.430 -1.696 -0.670
H 0.688 2.000 -0.188
H -0.492 -1.102 1.390
H -2.865 -1.677 1.721
H -4.015 1.578 -0.808
H -1.640 2.149 -1.147
H 3.695 0.134 -0.096
H 2.378 2.749 -1.107
H 4.120 2.493 -0.664
H 4.280 0.698 -2.436
H 2.512 0.947 -2.816

Angles: C1–C2–C3 126°, C2–C3–C4 115°, C3–C4–C5 124°, C3–C4–C16 114°, C5–C4–C16 122°, C4–C5–C6 127°, C5–C6–C7 123°, C5–C6–C15 119°, C7–C6–C15 118°, C6–C7–C8 121°, C7–C8–C9 120°, C8–C9–C10 121°, C8–C9–C14 120°, C10–C9–C14 119°, C9–C10–F11 112°, C9–C10–F12 112°, C9–C10–F13 112°, F11–C10–F12 107°, F11–C10–F13 107°, F12–C10–F13 107°, C9–C14–C15 120°, C6–C15–C14 121°, C4–C16–C17 123°, C4–C16–C18 119°, C17–C16–C18 60°, C16–C17–C18 60°, C16–C18–C17 60°

CC(=O)O[C@@H]1CCC=C1CCO

26
CC(=O)O[C@@H]1CCC=C1CCO
C 2.869 -1.973 1.209
C 1.390 -1.810 1.025
O 0.542 -2.486 1.547
O 1.118 -0.787 0.193
C -0.284 -0.523 -0.016
C -0.945 -1.508 -0.981
C -1.895 -0.650 -1.839
C -1.337 0.736 -1.673
C -0.432 0.815 -0.692
C 0.279 2.032 -0.199
C -0.223 2.448 1.179
O -1.593 2.808 1.160
H 3.060 -2.815 1.864
H 3.284 -1.064 1.639
H 3.347 -2.128 0.244
H -0.763 -0.536 0.967
H -1.439 -2.327 -0.466
H -0.160 -1.926 -1.611
H -2.920 -0.700 -1.467
H -1.921 -0.972 -2.879
H -1.659 1.581 -2.267
H 0.128 2.856 -0.896
H 1.350 1.830 -0.134
H 0.315 3.328 1.522
H -0.046 1.644 1.901
H -2.065 2.126 0.674

Angles: C1–C2–O3 126°, C1–C2–O4 111°, O3–C2–O4 124°, C2–O4–C5 115°, O4–C5–C6 113°, O4–C5–C9 109°, C6–C5–C9 104°, C5–C6–C7 105°, C6–C7–C8 103°, C7–C8–C9 113°, C5–C9–C8 110°, C5–C9–C10 122°, C8–C9–C10 128°, C9–C10–C11 111°, C10–C11–O12 112°